Calculated conformers (gas phase, atoms numbered as in the SMILES, hydrogens last, ±0.004 eV)

OCC[C@]12CCCC[C@]1(C(F)(F)F)C2

| conformer | shape | ΔE (eV) |
| --- | --- | --- |
| 1 | H15-O1-C2-C3 60°; O1-C2-C3-C4 -62°; C2-C3-C4-C5 -77°; C8-C9-C10-F11 -76° | 0.000 |
| 2 | H15-O1-C2-C3 -178°; O1-C2-C3-C4 180°; C2-C3-C4-C5 -83°; C8-C9-C10-F11 42° | 0.020 |
| 3 | H15-O1-C2-C3 64°; O1-C2-C3-C4 176°; C2-C3-C4-C5 -83°; C8-C9-C10-F11 42° | 0.032 |
| 4 | H15-O1-C2-C3 -68°; O1-C2-C3-C4 58°; C2-C3-C4-C5 -97°; C8-C9-C10-F11 -79° | 0.037 |
| 5 | H15-O1-C2-C3 -179°; O1-C2-C3-C4 68°; C2-C3-C4-C5 -88°; C8-C9-C10-F11 -75° | 0.047 |

OCC[C@]12CCCC[C@]1(/N=C/[C@@H]1CC[C@H]3CCCC[C@@H]31)CSCC2

| conformer | shape | ΔE (eV) |
| --- | --- | --- |
| 1 | H25-O1-C2-C3 -59°; O1-C2-C3-C4 -168°; C2-C3-C4-C5 -45°; C8-C9-N10-C11 -77°; N10-C11-C12-C13 11° | 0.000 |
| 2 | H25-O1-C2-C3 57°; O1-C2-C3-C4 -174°; C2-C3-C4-C5 -46°; C8-C9-N10-C11 -75°; N10-C11-C12-C13 96° | 0.021 |
| 3 | H25-O1-C2-C3 -90°; O1-C2-C3-C4 64°; C2-C3-C4-C5 -172°; C8-C9-N10-C11 -61°; N10-C11-C12-C13 -129° | 0.081 |
| 4 | H25-O1-C2-C3 -177°; O1-C2-C3-C4 -66°; C2-C3-C4-C5 -47°; C8-C9-N10-C11 -101°; N10-C11-C12-C13 -127° | 0.097 |
| 5 | H25-O1-C2-C3 178°; O1-C2-C3-C4 82°; C2-C3-C4-C5 -58°; C8-C9-N10-C11 -73°; N10-C11-C12-C13 -119° | 0.152 |

OCC[C@]12CCCC[C@H]1CCC[C@H](CO)N2

| conformer | shape | ΔE (eV) |
| --- | --- | --- |
| 1 | H17-O1-C2-C3 -28°; O1-C2-C3-C4 57°; C2-C3-C4-C5 172°; C12-C13-C14-O15 174°; C13-C14-O15-H40 173°; C3 on C4 axial; N16 on C4 equatorial; C10 on C9 axial; hydrogen bond O1-H···N16 1.91 Å; hydrogen bond N16-H···O15 2.25 Å | 0.000 |
| 2 | H17-O1-C2-C3 -31°; O1-C2-C3-C4 63°; C2-C3-C4-C5 175°; C12-C13-C14-O15 -178°; C13-C14-O15-H40 -66°; hydrogen bond O1-H···N16 1.93 Å; hydrogen bond N16-H···O15 2.26 Å | 0.066 |
| 3 | H17-O1-C2-C3 -34°; O1-C2-C3-C4 63°; C2-C3-C4-C5 176°; C12-C13-C14-O15 60°; C13-C14-O15-H40 67°; hydrogen bond O1-H···N16 1.94 Å | 0.162 |
| 4 | H17-O1-C2-C3 -36°; O1-C2-C3-C4 64°; C2-C3-C4-C5 176°; C12-C13-C14-O15 -66°; C13-C14-O15-H40 180°; hydrogen bond O1-H···N16 1.95 Å | 0.193 |
| 5 | H17-O1-C2-C3 -179°; O1-C2-C3-C4 -171°; C2-C3-C4-C5 -49°; C12-C13-C14-O15 179°; C13-C14-O15-H40 168°; C3 on C4 axial; N16 on C4 equatorial; C10 on C9 axial; hydrogen bond N16-H···O15 2.20 Å | 0.209 |

OCC[C@]12CCCC[C@H]1CCC[C@@H](CO)N2

| conformer | shape | ΔE (eV) |
| --- | --- | --- |
| 1 | H17-O1-C2-C3 34°; O1-C2-C3-C4 -60°; C2-C3-C4-C5 -52°; C12-C13-C14-O15 60°; C13-C14-O15-H40 160°; C3 on C4 axial; N16 on C4 equatorial; C10 on C9 axial; hydrogen bond O1-H···N16 1.89 Å | 0.000 |
| 2 | H17-O1-C2-C3 38°; O1-C2-C3-C4 -62°; C2-C3-C4-C5 -54°; C12-C13-C14-O15 62°; C13-C14-O15-H40 170°; C3 on C4 axial; N16 on C4 equatorial; C10 on C9 axial; hydrogen bond O1-H···N16 1.89 Å | 0.130 |
| 3 | H17-O1-C2-C3 175°; O1-C2-C3-C4 -177°; C2-C3-C4-C5 -53°; C12-C13-C14-O15 179°; C13-C14-O15-H40 -179°; C3 on C4 axial; N16 on C4 equatorial; C10 on C9 axial; hydrogen bond N16-H···O15 2.25 Å | 0.193 |
| 4 | H17-O1-C2-C3 61°; O1-C2-C3-C4 -177°; C2-C3-C4-C5 -49°; C12-C13-C14-O15 -180°; C13-C14-O15-H40 71°; C3 on C4 axial; N16 on C4 equatorial; C10 on C9 axial | 0.194 |
| 5 | H17-O1-C2-C3 57°; O1-C2-C3-C4 -175°; C2-C3-C4-C5 -48°; C12-C13-C14-O15 60°; C13-C14-O15-H40 35°; C3 on C4 axial; N16 on C4 equatorial; C10 on C9 axial | 0.277 |